**Computed bond strengths (isolated molecules, 298.15 K, ±2 kJ/mol)**

**CSC1C=CCCC1C(C)=O**

| bond | radicals formed | bond dissociation enthalpy (kJ/mol) |
| --- | --- | --- |
| C-H | CSC1[C]=CCCC1C(C)=O + [H] | 462.4 |
| C-H | CSC1C=[C]CCC1C(C)=O + [H] | 458.5 |
| C-H | CSC1C=CC[CH]C1C(C)=O + [H] | 412.8 |
| C-H | [CH2]C(=O)C1CCC=CC1SC + [H] | 402.9 |
| C-H | [CH2]SC1C=CCCC1C(C)=O + [H] | 389.9 |
| C-H | CSC1C=CCC[C]1C(C)=O + [H] | 368.7 |
| C-H | CSC1C=C[CH]CC1C(C)=O + [H] | 354.3 |
| C-C | CSC1C=CCCC1[C]=O + [CH3] | 353.3 |
| C-H | CS[C]1C=CCCC1C(C)=O + [H] | 341.1 |
| C-C | CSC1[CH]CCC=C1 + C[C]=O | 340.8 |
| C-S | [CH3] + CC(=O)C1CCC=CC1[S] | 310.5 |
| C-S | C[S] + CC(=O)C1[CH]C=CCC1 | 242.8 |

**CC(C)c1ccon1**

| bond | radicals formed | bond dissociation enthalpy (kJ/mol) |
| --- | --- | --- |
| C-H | CC(C)c1[c]con1 + [H] | 505.9 |
| C-H | CC(C)c1c[c]on1 + [H] | 494.0 |
| C-C | C[CH]C + [c]1ccon1 | 450.6 |
| C-H | [CH2]C(C)c1ccon1 + [H] | 427.2 |
| C-H | C[C](C)c1ccon1 + [H] | 367.9 |
| C-C | [CH3] + C[CH]c1ccon1 | 332.9 |

**O=CC1CCN(C(=O)O)C(=O)C1**

| bond | radicals formed | bond dissociation enthalpy (kJ/mol) |
| --- | --- | --- |
| C-O | O=[C]N1CCC(C=O)CC1=O + [OH] | 474.8 |
| O-H | [O]C(=O)N1CCC(C=O)CC1=O + [H] | 472.1 |
| C-N | O=CC1CC[N]C(=O)C1 + O=[C]O | 438.2 |
| C-H | O=CC1[CH]CN(C(=O)O)C(=O)C1 + [H] | 414.4 |
| C-H | O=CC1C[CH]N(C(=O)O)C(=O)C1 + [H] | 395.4 |
| C-H | O=CC1[CH]C(=O)N(C(=O)O)CC1 + [H] | 390.4 |
| C-H | O=[C]C1CCN(C(=O)O)C(=O)C1 + [H] | 377.0 |
| C-H | O=C[C]1CCN(C(=O)O)C(=O)C1 + [H] | 364.7 |
| C-C | [CH]=O + O=C(O)N1CC[CH]CC1=O | 335.5 |

**COCC(F)[Si](C)(C)C**

| bond | radicals formed | bond dissociation enthalpy (kJ/mol) |
| --- | --- | --- |
| C-F | COC[CH][Si](C)(C)C + [F] | 443.8 |
| C-H | [CH2][Si](C)(C)C(F)COC + [H] | 424.0 |
| C-H | [CH2]OCC(F)[Si](C)(C)C + [H] | 403.3 |
| C-H | COC[C](F)[Si](C)(C)C + [H] | 392.7 |
| C-H | CO[CH]C(F)[Si](C)(C)C + [H] | 390.2 |
| C-Si | COCC(F)[Si](C)C + [CH3] | 390.1 |
| C-Si | COC[CH]F + C[Si](C)C | 366.6 |
| C-O | [CH3] + C[Si](C)(C)C(F)C[O] | 354.8 |
| C-O | C[O] + [CH2]C(F)[Si](C)(C)C | 352.0 |
| C-C | [CH2]OC + C[Si](C)(C)[CH]F | 346.7 |

**NC(=O)c1cccc2cc(-c3ccccc3)[nH]c12**

| bond | radicals formed | bond dissociation enthalpy (kJ/mol) |
| --- | --- | --- |
| C-C | NC(=O)c1cccc2c[c][nH]c12 + [c]1ccccc1 | 528.9 |
| C-H | NC(=O)c1cccc2[c]c(-c3ccccc3)[nH]c12 + [H] | 500.5 |
| C-H | NC(=O)c1c[c]cc2cc(-c3ccccc3)[nH]c12 + [H] | 473.7 |
| C-H | NC(=O)c1cc[c]c2cc(-c3ccccc3)[nH]c12 + [H] | 473.1 |
| C-H | NC(=O)c1cccc2cc(-c3cc[c]cc3)[nH]c12 + [H] | 472.8 |
| C-H | NC(=O)c1cccc2cc(-c3[c]cccc3)[nH]c12 + [H] | 471.8 |
| C-H | NC(=O)c1cccc2cc(-c3c[c]ccc3)[nH]c12 + [H] | 471.2 |
| C-H | NC(=O)c1[c]ccc2cc(-c3ccccc3)[nH]c12 + [H] | 465.1 |
| N-H | [NH]C(=O)c1cccc2cc(-c3ccccc3)[nH]c12 + [H] | 463.7 |
| C-C | N[C]=O + [c]1cccc2cc(-c3ccccc3)[nH]c12 | 447.9 |
| C-N | [NH2] + O=[C]c1cccc2cc(-c3ccccc3)[nH]c12 | 415.8 |
| N-H | NC(=O)c1cccc2c1[N]C(c1ccccc1)=C2 + [H] | 381.3 |

**C=CN1CCC(C(=O)O)C1**

| bond | radicals formed | bond dissociation enthalpy (kJ/mol) |
| --- | --- | --- |
| C-H | [CH]=CN1CCC(C(=O)O)C1 + [H] | 473.3 |
| C-O | C=CN1CCC([C]=O)C1 + [OH] | 457.5 |
| O-H | C=CN1CCC(C([O])=O)C1 + [H] | 456.9 |
| C-H | C=[C]N1CCC(C(=O)O)C1 + [H] | 447.6 |
| C-H | C=CN1C[CH]C(C(=O)O)C1 + [H] | 415.0 |
| C-N | [CH]=C + O=C(O)C1CC[N]C1 | 395.5 |
| C-H | C=CN1CC[C](C(=O)O)C1 + [H] | 376.6 |
| C-C | C=CN1C[CH]CC1 + O=[C]O | 376.4 |
| C-H | C=CN1[CH]CC(C(=O)O)C1 + [H] | 373.6 |
| C-H | C=CN1[CH]C(C(=O)O)CC1 + [H] | 367.6 |